**Binding of pairs of molecules, calculated (isolated molecules, best geometry found, against the relaxed molecules far apart, from a machine-learned potential, ±0.1 kcal/mol)**

pair: energy gained on contact (kcal/mol) | closest contact
O=C(O)CNBr with acetonitrile, CC#N: 8.9 | H···N 1.93 Å
CCN=O with dimethylamine, CNC: 3.6 | N···H 2.45 Å
N-methylacetamide, CNC(C)=O with sulfur dioxide, O=S=O: 8.0 | O···S 2.60 Å